**Conformers (calculated, isolated molecules, atoms numbered as in the SMILES, hydrogens last, ±0.1 kcal/mol)**

C=CO[C@@H](/C=C\C=O)C(C)=O

conformer: shape | relative energy (kcal/mol)
1: C1-C2-O3-C4 3°; C2-O3-C4-C5 168°; O3-C4-C5-C6 14°; C5-C6-C7-O8 179°; O3-C4-C9-C10 -31° | 0.00
2: C1-C2-O3-C4 -1°; C2-O3-C4-C5 76°; O3-C4-C5-C6 -164°; C5-C6-C7-O8 2°; O3-C4-C9-C10 41° | 0.05
3: C1-C2-O3-C4 162°; C2-O3-C4-C5 168°; O3-C4-C5-C6 -159°; C5-C6-C7-O8 -179°; O3-C4-C9-C10 -31° | 1.35
4: C1-C2-O3-C4 1°; C2-O3-C4-C5 170°; O3-C4-C5-C6 -140°; C5-C6-C7-O8 -176°; O3-C4-C9-C10 160° | 1.67
5: C1-C2-O3-C4 160°; C2-O3-C4-C5 165°; O3-C4-C5-C6 7°; C5-C6-C7-O8 179°; O3-C4-C9-C10 -28° | 1.92

C=CO[C@@H](/C=C/C=O)CC#N

1: C1-C2-O3-C4 0°; C2-O3-C4-C5 74°; O3-C4-C5-C6 -147°; C5-C6-C7-O8 -178°; O3-C4-C9-C10 174° | 0.00
2: C1-C2-O3-C4 -3°; C2-O3-C4-C5 78°; O3-C4-C5-C6 -141°; C5-C6-C7-O8 179°; O3-C4-C9-C10 62° | 0.42
3: C1-C2-O3-C4 -6°; C2-O3-C4-C5 80°; O3-C4-C5-C6 6°; C5-C6-C7-O8 177°; O3-C4-C9-C10 -63° | 0.70
4: C1-C2-O3-C4 -1°; C2-O3-C4-C5 157°; O3-C4-C5-C6 133°; C5-C6-C7-O8 179°; O3-C4-C9-C10 166° | 1.09
5: C1-C2-O3-C4 -9°; C2-O3-C4-C5 83°; O3-C4-C5-C6 5°; C5-C6-C7-O8 -1°; O3-C4-C9-C10 65° | 1.36

C=CO[C@@H](/C=C\C=O)CC#N

1: C1-C2-O3-C4 -2°; C2-O3-C4-C5 160°; O3-C4-C5-C6 -156°; C5-C6-C7-O8 -13°; O3-C4-C9-C10 -65° | 0.00
2: C1-C2-O3-C4 -2°; C2-O3-C4-C5 75°; O3-C4-C5-C6 -161°; C5-C6-C7-O8 -12°; O3-C4-C9-C10 61° | 0.22
3: C1-C2-O3-C4 -160°; C2-O3-C4-C5 70°; O3-C4-C5-C6 -156°; C5-C6-C7-O8 -13°; O3-C4-C9-C10 -67° | 1.25
4: C1-C2-O3-C4 153°; C2-O3-C4-C5 163°; O3-C4-C5-C6 -156°; C5-C6-C7-O8 -13°; O3-C4-C9-C10 -64° | 1.28
5: C1-C2-O3-C4 -1°; C2-O3-C4-C5 160°; O3-C4-C5-C6 -139°; C5-C6-C7-O8 -178°; O3-C4-C9-C10 -64° | 2.66

C=CO[C@@H](/C=C/C=O)CC(=O)O

1: C1-C2-O3-C4 -6°; C2-O3-C4-C5 80°; O3-C4-C5-C6 8°; C5-C6-C7-O8 180°; O3-C4-C9-C10 171° | 0.00
2: C1-C2-O3-C4 -7°; C2-O3-C4-C5 82°; O3-C4-C5-C6 6°; C5-C6-C7-O8 -180°; O3-C4-C9-C10 69° | 0.37
3: C1-C2-O3-C4 -2°; C2-O3-C4-C5 77°; O3-C4-C5-C6 -141°; C5-C6-C7-O8 180°; O3-C4-C9-C10 67° | 0.74
4: C1-C2-O3-C4 -171°; C2-O3-C4-C5 75°; O3-C4-C5-C6 8°; C5-C6-C7-O8 -179°; O3-C4-C9-C10 171° | 0.98
5: C1-C2-O3-C4 -8°; C2-O3-C4-C5 82°; O3-C4-C5-C6 6°; C5-C6-C7-O8 0°; O3-C4-C9-C10 69° | 1.79